Bonds broken and formed (computed, gas phase, 298.15 K, bond dissociation enthalpies in kJ/mol, machine-learned potential, ±2 kJ/mol)

OCCc1nnc[nH]1 + methane, C → ethanol, CCO + Cc1nnc[nH]1
Broken: C-C in OCCc1nnc[nH]1 334.5, C-H in methane, C 438.0
Formed: C-C in ethanol, CCO 363.9, C-H in Cc1nnc[nH]1 385.8
ΔH = 772.5 - 749.7 = 22.8 kJ/mol

CCC1CC(CC)C(=O)O1 + methane, C → propane, CCC + CCC1CCOC1=O
Broken: C-C in CCC1CC(CC)C(=O)O1 372.5, C-H in methane, C 438.0
Formed: C-C in propane, CCC 372.4, C-H in CCC1CCOC1=O 406.3
ΔH = 810.5 - 778.7 = 31.8 kJ/mol

NCc1cc(Cc2ccccc2)cc(F)n1 + hydrogen chloride, Cl → NCl + Cc1cc(Cc2ccccc2)cc(F)n1
Broken: N-C in NCc1cc(Cc2ccccc2)cc(F)n1 313.0, Cl-H in hydrogen chloride, Cl 431.1
Formed: N-Cl in NCl 256.4, C-H in Cc1cc(Cc2ccccc2)cc(F)n1 380.0
ΔH = 744.1 - 636.4 = 107.7 kJ/mol